Computed conformers of C[C@@H](C[Si](C)(C)C)OC(=O)C[SiH3] (gas phase, atoms numbered as in the SMILES, hydrogens last, ±0.1 kcal/mol)

conformer: shape, energy above the lowest (kcal/mol)
- 1: C1-C2-C3-Si4 174°; C2-C3-Si4-C5 -83°; C1-C2-O8-C9 83°; C2-O8-C9-O10 2°; O8-C9-C11-Si12 85°, 0.00
- 2: C1-C2-C3-Si4 174°; C2-C3-Si4-C5 159°; C1-C2-O8-C9 81°; C2-O8-C9-O10 2°; O8-C9-C11-Si12 80°, 0.02
- 3: C1-C2-C3-Si4 -86°; C2-C3-Si4-C5 55°; C1-C2-O8-C9 158°; C2-O8-C9-O10 1°; O8-C9-C11-Si12 85°, 0.87